# Calculated acidities (gas phase, 298.15 K, from a machine-learned potential, ±0.02 eV)

## CSCC=CC(=O)CC=O

ion formed: atom | deprotonation enthalpy (eV)
CSCC=CC(=O)[CH-]C=O: C | 14.391

## CC(C#N)Sc1cc(C#N)oc1F

C[C-](C#N)Sc1cc(C#N)oc1F: C | 14.964

## CC1CC(C#N)CO1

CC1C[C-](C#N)CO1: C | 15.973

## Nc1ccc(NC(=O)O)cc1

Nc1ccc(NC(=O)[O-])cc1: O | 14.739
Nc1ccc([N-]C(=O)O)cc1: N | 15.089
[NH-]c1ccc(NC(=O)O)cc1: N | 15.719

## CC(=O)OC1CCC(C(C)C)C1

[CH2-]C(=O)OC1CCC(C(C)C)C1: C | 16.085